Geometry and vibrations (computed, isolated molecules, Å, at the energy minimum)

**CN(C)[C@H]1N[C@H](CO)[C@H](NN)[C@H]1C(N)=O, C8H19N5O2**

34
C8H19N5O2
C 2.458 0.591 0.102
N 1.603 1.121 -0.951
C 2.296 1.062 -2.230
C 0.279 0.478 -1.059
N 0.270 -0.955 -1.265
C -0.157 -1.729 -0.104
C -1.372 -2.594 -0.432
O -2.486 -1.866 -0.891
C -0.384 -0.661 0.986
N -1.343 -1.003 2.027
N -2.697 -0.711 1.648
C -0.642 0.621 0.163
C -0.652 1.875 1.009
N 0.138 2.893 0.626
O -1.395 1.937 1.985
H 2.599 -0.495 0.028
H 3.434 1.066 0.030
H 2.046 0.828 1.081
H 3.194 1.675 -2.183
H 2.602 0.043 -2.506
H 1.650 1.451 -3.015
H -0.180 0.977 -1.917
H 1.031 -1.332 -1.802
H 0.631 -2.412 0.235
H -1.622 -3.190 0.452
H -1.087 -3.278 -1.232
H -2.826 -1.399 -0.109
H 0.556 -0.547 1.526
H -1.117 -0.423 2.825
H -2.876 0.275 1.826
H -3.291 -1.261 2.254
H -1.657 0.534 -0.229
H 0.157 3.714 1.205
H 0.840 2.716 -0.085

Frequencies (harmonic, cm-1): 45, 68, 86, 119, 149, 172, 197, 201, 209, 224, 251, 260, 274, 295, 307, 338, 353, 387, 419, 423, 441, 488, 536, 576, 602, 654, 689, 750, 785, 802, 813, 818, 823, 872, 935, 944, 997, 1008, 1042, 1066, 1070, 1080, 1089, 1116, 1137, 1149, 1168, 1187, 1194, 1197, 1231, 1245, 1267, 1285, 1290, 1320, 1334, 1348, 1365, 1369, 1408, 1410, 1422, 1430, 1442, 1459, 1477, 1494, 1495, 1504, 1507, 1518, 1526, 1544, 1618, 1654, 1722, 2963, 2982, 2991, 3011, 3032, 3069, 3080, 3081, 3083, 3090, 3128, 3130, 3423, 3428, 3500, 3568, 3573, 3628, 3678
Zero-point energy: 789.1 kJ/mol
Entropy at 298.15 K (vibrations below 60 cm^-1 counted as 60): 512.5 J/(mol K)
Rotational constants (GHz): 0.792, 0.558, 0.389

**CN(C)[C@H]1N[C@@H](CO)[C@H](NN)[C@H]1C(N)=O, C8H19N5O2**

34
C8H19N5O2
C -1.295 -2.957 0.522
N -0.622 -1.970 -0.312
C 0.826 -2.114 -0.169
C -1.112 -0.627 0.020
N -0.741 -0.189 1.371
C 0.004 1.072 1.339
C 1.080 1.146 2.399
O 2.035 0.115 2.182
C 0.548 1.148 -0.083
N 0.948 2.494 -0.453
N -0.196 3.318 -0.708
C -0.604 0.510 -0.882
C -0.289 0.308 -2.347
N -0.571 -0.895 -2.882
O 0.155 1.247 -3.001
H -1.047 -2.837 1.583
H -0.995 -3.956 0.208
H -2.374 -2.867 0.399
H 1.339 -1.495 -0.902
H 1.173 -1.841 0.831
H 1.087 -3.151 -0.372
H -2.198 -0.705 -0.069
H -1.534 -0.150 1.991
H -0.649 1.942 1.477
H 1.549 2.131 2.329
H 0.623 1.042 3.388
H 2.767 0.258 2.783
H 1.447 0.538 -0.151
H 1.483 2.414 -1.310
H -0.440 3.243 -1.692
H 0.081 4.271 -0.526
H -1.395 1.265 -0.877
H -0.760 -1.664 -2.245
H -0.322 -1.045 -3.843

Frequencies (harmonic, cm-1): 56, 65, 82, 115, 122, 131, 165, 185, 205, 211, 253, 262, 264, 279, 301, 326, 354, 372, 393, 402, 439, 500, 501, 561, 592, 614, 651, 699, 727, 788, 812, 830, 848, 886, 942, 949, 999, 1017, 1024, 1046, 1068, 1087, 1101, 1115, 1133, 1153, 1166, 1177, 1200, 1202, 1222, 1231, 1247, 1273, 1289, 1298, 1325, 1331, 1359, 1372, 1405, 1413, 1424, 1430, 1438, 1450, 1460, 1472, 1492, 1509, 1511, 1519, 1533, 1541, 1618, 1662, 1723, 2990, 2999, 3013, 3023, 3035, 3048, 3056, 3078, 3099, 3103, 3118, 3123, 3401, 3446, 3503, 3578, 3586, 3672, 3864
Zero-point energy: 787.4 kJ/mol
Entropy at 298.15 K (vibrations below 60 cm^-1 counted as 60): 523.4 J/(mol K)
Rotational constants (GHz): 0.660, 0.627, 0.390

**C#Cc1[nH]c([N+](=O)[O-])c(OC)c1CO, C8H8N2O4**

22
C8H8N2O4
C 3.135 2.384 0.913
C 2.341 1.551 0.548
C 1.396 0.582 0.134
N 1.525 -0.102 -1.037
C 0.468 -0.951 -1.171
N 0.405 -1.793 -2.307
O 1.349 -1.732 -3.095
O -0.574 -2.516 -2.431
C -0.361 -0.814 -0.066
O -1.477 -1.500 0.241
C -2.637 -1.077 -0.485
C 0.229 0.165 0.765
C -0.345 0.689 2.036
O -1.398 1.622 1.806
H 3.838 3.112 1.234
H 2.274 -0.039 -1.705
H -3.453 -1.698 -0.130
H -2.493 -1.233 -1.552
H -2.844 -0.029 -0.269
H -0.797 -0.124 2.598
H 0.446 1.135 2.643
H -1.028 2.368 1.330

Frequencies (harmonic, cm-1): 49, 65, 76, 91, 107, 116, 159, 174, 191, 206, 244, 308, 338, 361, 414, 434, 446, 513, 535, 562, 611, 659, 666, 694, 734, 758, 773, 797, 862, 996, 1035, 1045, 1122, 1182, 1188, 1216, 1228, 1267, 1353, 1372, 1395, 1425, 1461, 1467, 1503, 1505, 1509, 1512, 1548, 1578, 1619, 2172, 3042, 3044, 3125, 3127, 3166, 3458, 3654, 3834
Zero-point energy: 419.3 kJ/mol
Entropy at 298.15 K (vibrations below 60 cm^-1 counted as 60): 496.2 J/(mol K)
Rotational constants (GHz): 0.924, 0.593, 0.378